Calculated conformers of O=C(c1ccccc1)c1ccc(O)cc1 (gas phase, atoms numbered as in the SMILES, hydrogens last, from a machine-learned potential, ±0.1 kcal/mol):

conformer  shape                                                      ΔE (kcal/mol)
1          O1-C2-C3-C4 30°; O1-C2-C9-C10 24°; C11-C12-O13-H23 -1°     0.00
2          O1-C2-C3-C4 146°; O1-C2-C9-C10 -25°; C11-C12-O13-H23 180°  0.11